## Bond dissociation enthalpies (calculated, isolated molecules, 298.15 K, machine-learned potential, ±0.5 kcal/mol)

### OB(O)c1cnco1

bond: radicals formed, bond dissociation enthalpy (kcal/mol)
B-O: [OH] + O[B]c1cnco1, 150.2
C-B: O[B]O + [c]1cnco1, 130.5
O-H: [O]B(O)c1cnco1 + [H], 118.1
C-H: OB(O)c1[c]nco1 + [H], 119.1
C-H: OB(O)c1cn[c]o1 + [H], 118.8

### OCCc1cnco1

C-O: [OH] + [CH2]Cc1cnco1, 95.1
C-C: [CH2]O + [CH2]c1cnco1, 73.0
C-C: [CH2]CO + [c]1cnco1, 114.4
O-H: [O]CCc1cnco1 + [H], 105.7
C-H: O[CH]Cc1cnco1 + [H], 95.4
C-H: OC[CH]c1cnco1 + [H], 87.6
C-H: OCCc1[c]nco1 + [H], 119.3
C-H: OCCc1cn[c]o1 + [H], 118.8

### OCc1cnco1

C-O: [OH] + [CH2]c1cnco1, 78.4
C-C: [CH2]O + [c]1cnco1, 109.0
O-H: [O]Cc1cnco1 + [H], 106.6
C-H: O[CH]c1cnco1 + [H], 82.1
C-H: OCc1[c]nco1 + [H], 119.3
C-H: OCc1cn[c]o1 + [H], 118.8

### c1cc(-c2cnco2)ccn1

C-C: [c]1ccncc1 + [c]1cnco1, 127.9
C-H: [c]1cc(-c2cnco2)ccn1 + [H], 107.6
C-H: [c]1cnccc1-c1cnco1 + [H], 114.4
C-H: [c]1ncoc1-c1ccncc1 + [H], 118.8
C-H: [c]1ncc(-c2ccncc2)o1 + [H], 119.2

### c1ccc(-c2cnco2)cc1

C-C: [c]1ccccc1 + [c]1cnco1, 128.7
C-H: [c]1ccc(-c2cnco2)cc1 + [H], 113.2
C-H: [c]1cccc(-c2cnco2)c1 + [H], 112.9
C-H: [c]1ccccc1-c1cnco1 + [H], 112.9
C-H: [c]1ncoc1-c1ccccc1 + [H], 118.7
C-H: [c]1ncc(-c2ccccc2)o1 + [H], 119.0

### c1ccc(Cc2cnco2)cc1

C-C: [c]1ccccc1 + [CH2]c1cnco1, 88.7
C-C: [CH2]c1ccccc1 + [c]1cnco1, 101.6
C-H: [c]1ccc(Cc2cnco2)cc1 + [H], 113.0
C-H: [c]1cccc(Cc2cnco2)c1 + [H], 112.8
C-H: [c]1ccccc1Cc1cnco1 + [H], 112.9
C-H: [CH](c1ccccc1)c1cnco1 + [H], 79.6
C-H: [c]1ncoc1Cc1ccccc1 + [H], 119.5
C-H: [c]1ncc(Cc2ccccc2)o1 + [H], 118.5